Distorted molecules: calculated positions (Å) and forces (meV/Å, ±9); atoms in the order of the SMILES, hydrogens last

C=C(C)[C@H]1CC[C@H](C(=O)O)C1

Energy above the relaxed shape: 1776 meV

atom  x (Å)   y (Å)   z (Å)   Fx (meV/Å)  Fy (meV/Å)  Fz (meV/Å)
C1    0.049   -2.480  -1.718  -1142       -1185       2801
C2    -0.185  -2.012  -0.404  3220        1701        -7016
C3    -0.746  -2.750  0.624   -5613       -2292       -188
C4    0.260   -0.608  -0.112  -1398       765         2412
C5    0.807   0.297   -1.158  3676        -3555       -3528
C6    0.889   1.647   -0.647  1528        2856        807
C7    -0.353  1.732   0.270   -1183       2815        -281
C8    0.063   2.295   1.632   -1213       429         -2251
O9    0.123   1.656   2.604   473         -2305       3170
O10   0.263   3.604   1.650   -563        413         -4190
C11   -0.958  0.351   0.334   3100        -969        2296
H12   -0.229  -3.543  -1.958  249         1165        299
H13   0.515   -1.947  -2.531  -33         379         261
H14   -1.756  -2.271  0.848   914         -395        2
H15   -1.071  -3.786  0.326   838         860         385
H16   -0.262  -2.707  1.511   1803        -164        2710
H17   0.968   -0.681  0.781   -684        360         -1028
H18   0.304   0.240   -2.129  -874        88          435
H19   1.825   -0.158  -1.554  -1343       1111        1039
H20   1.005   2.461   -1.435  -573        -1096       946
H21   1.812   1.807   -0.001  -936        -407        -667
H22   -1.120  2.486   -0.133  1103        -988        420
H23   0.479   3.941   2.466   769         608         3084
H24   -1.345  0.118   1.315   98          -11         396
H25   -1.723  0.200   -0.312  -2217       -180        -2313

CC(=O)O/C=C(/O)CC(C)C

Energy above the relaxed shape: 1972 meV

atom  x (Å)   y (Å)   z (Å)   Fx (meV/Å)  Fy (meV/Å)  Fz (meV/Å)
C1    3.656   0.767   0.906   1617        399         -358
C2    2.474   0.551   1.822   2517        -3821       -16354
O3    2.358   0.825   2.848   -1500       4281        16021
O4    1.526   -0.052  1.037   -2565       -549        1401
C5    0.300   -0.263  1.800   1842        800         1313
C6    -0.743  -0.760  1.187   -1254       -844        -2259
O7    -1.961  -1.011  1.794   1061        397         287
C8    -0.778  -1.118  -0.303  -3525       1921        2629
C9    -1.645  -0.125  -1.093  -2793       -2621       -1017
C10   -1.879  -0.667  -2.564  307         -1176       1843
C11   -1.171  1.251   -1.141  -191        1689        2403
H12   4.001   -0.158  0.428   -67         -243        718
H13   4.519   1.216   1.505   -1271       -366        -1162
H14   3.382   1.297   -0.039  97          370         1199
H15   0.318   0.004   2.906   192         -364        -1806
H16   -1.807  -0.753  2.711   -517        -141        63
H17   -1.189  -2.087  -0.339  -492        -1242       -375
H18   0.136   -1.083  -0.679  4174        -152        -1526
H19   -2.675  -0.187  -0.681  611         364         249
H20   -2.553  -0.028  -3.116  -51         111         -142
H21   -2.283  -1.735  -2.528  548         1442        -161
H22   -0.885  -0.663  -2.978  227         -193        -855
H23   -0.184  1.317   -1.508  1098        200         -760
H24   -1.133  1.699   -0.109  66          -463        -741
H25   -1.852  1.897   -1.664  -129        203         -612

CC(=O)C[C@](N)(C#N)[S@](C)=O

Energy above the relaxed shape: 1802 meV

atom  x (Å)   y (Å)   z (Å)   Fx (meV/Å)  Fy (meV/Å)  Fz (meV/Å)
C1    1.459   0.978   2.619   -48         2163        -5354
C2    0.550   1.253   1.236   4872        3523        2900
O3    0.818   2.268   0.569   -1095       -2358       757
C4    -0.449  0.270   1.075   -3026       -2740       -1603
C5    -0.740  -0.043  -0.440  60          1824        -9
N6    -1.045  1.191   -1.230  -6742       -8905       -2267
C7    -1.789  -1.053  -0.581  -594        -1699       63
N8    -2.471  -2.011  -0.636  1020        1814        33
S9    0.916   -0.599  -1.123  -74         1530        -270
C10   0.348   -1.512  -2.504  -3710       355         -110
O11   1.516   -1.476  -0.127  395         -999        658
H12   0.819   0.872   3.381   -2188       -585        2957
H13   1.986   0.103   2.360   823         -1031       111
H14   2.067   1.868   2.692   288         -111        244
H15   -1.377  0.653   1.525   74          57          -180
H16   -0.261  -0.686  1.600   353         660         -249
H17   -0.554  1.880   -0.991  4887        7058        2753
H18   -2.074  1.324   -1.148  1366        404         -243
H19   -0.408  -0.850  -3.105  1650        -1108       995
H20   -0.196  -2.406  -2.156  83          342         -5
H21   1.153   -1.853  -3.060  1603        -195        -1183

CCCOC[Si](C)(C)C

Energy above the relaxed shape: 1758 meV

atom  x (Å)   y (Å)   z (Å)   Fx (meV/Å)  Fy (meV/Å)  Fz (meV/Å)
C1    -0.902  0.764   -3.309  -2198       -1032       584
C2    -0.668  2.019   -2.460  1220        -371        -1881
C3    -1.035  1.784   -1.057  65          1437        2163
O4    -0.204  0.747   -0.526  -1721       -116        941
C5    -0.617  0.420   0.845   2009        2864        485
Si6   0.567   -0.893  1.376   968         -931        1206
C7    0.244   -2.409  0.349   2846        -49         -635
C8    2.441   -0.417  1.270   -6265       7652        -400
C9    0.164   -1.333  3.189   -343        2898        84
H10   -0.345  -0.131  -3.017  33          401         336
H11   -0.647  0.951   -4.316  224         278         -1210
H12   -2.026  0.433   -3.313  1886        728         115
H13   -1.255  2.837   -2.928  405         -284        564
H14   0.439   2.259   -2.550  -1312       9           260
H15   -2.123  1.541   -0.956  769         -8          5
H16   -0.823  2.735   -0.425  -530        -1303       -839
H17   -0.384  1.392   1.523   -666        -1870       -1307
H18   -1.661  0.171   1.022   -249        12          -565
H19   0.475   -2.170  -0.719  -376        -411        770
H20   0.854   -3.298  0.667   -187        908         -327
H21   -0.727  -2.723  0.483   -2388       -525        -89
H22   2.584   -0.204  0.231   520         580         -394
H23   2.902   -1.192  1.540   4193        -5850       2552
H24   2.467   0.543   1.999   641         -2253       -1835
H25   0.820   -2.091  3.511   702         -1016       547
H26   -0.871  -1.647  3.282   -69         -172        92
H27   0.300   -0.413  3.897   -178        -1577       -1227

O=C(/C=C\CO)c1ccc(C(F)(F)F)cc1

Energy above the relaxed shape: 494 meV

atom  x (Å)   y (Å)   z (Å)   Fx (meV/Å)  Fy (meV/Å)  Fz (meV/Å)
O1    -0.678  -2.110  0.653   544         592         76
C2    0.127   -1.172  0.647   -670        -890        -71
C3    1.270   -1.129  1.578   -161        -332        848
C4    1.242   -1.760  2.783   1638        1153        -735
C5    0.141   -2.526  3.364   -1634       -827        -142
O6    0.019   -3.799  2.747   1254        -828        3765
C7    -0.049  -0.080  -0.343  905         795         1005
C8    0.578   1.152   -0.140  777         1775        -1338
C9    0.460   2.211   -1.089  -2612       -3583       -306
C10   -0.455  1.957   -2.186  1870        1275        1446
C11   -0.718  3.083   -3.119  312         -551        -1633
F12   0.298   3.935   -3.182  335         204         18
F13   -1.786  3.772   -2.802  -908        513         432
F14   -0.928  2.632   -4.398  175         168         751
C15   -1.092  0.763   -2.362  686         -743        1493
C16   -0.863  -0.258  -1.417  -1422       -41         -1340
H17   2.148   -0.550  1.299   -183        -238        27
H18   2.159   -1.699  3.377   -272        55          -187
H19   -0.808  -1.984  3.265   97          85          -83
H20   0.259   -2.719  4.427   324         35          -45
H21   -0.257  -3.686  1.893   -1115       797         -3369
H22   1.244   1.339   0.690   -144        -220        155
H23   0.903   3.141   -0.954  738         1292        152
H24   -1.745  0.647   -3.180  -642        -326        -722
H25   -1.417  -1.182  -1.473  107         -161        -200

CC(C)(C)[C@H]1O[C@@H]1F

Energy above the relaxed shape: 3733 meV

atom  x (Å)   y (Å)   z (Å)   Fx (meV/Å)  Fy (meV/Å)  Fz (meV/Å)
C1    0.206   1.738   -0.230  -906        -3155       4033
C2    0.353   0.175   -0.112  536         139         3338
C3    0.779   -0.098  1.459   -1659       -2002       -5969
C4    1.458   -0.348  -1.070  732         4534        778
C5    -0.991  -0.539  -0.430  4123        12885       -6609
O6    -1.008  -1.751  -0.326  500         -12864      -559
C7    -2.024  -1.126  0.267   577         2281        6192
F8    -3.239  -1.096  -0.107  -2979       -871        -1615
H9    1.100   2.242   0.089   226         301         -391
H10   -0.139  1.804   -1.170  -887        1586        -3495
H11   -0.633  1.919   0.501   825         494         -835
H12   0.793   -1.128  1.566   226         -2252       292
H13   1.713   0.226   1.506   3764        1924        1056
H14   0.042   0.220   2.039   -2574       2170        2802
H15   1.092   -0.049  -2.072  610         -517        178
H16   2.423   0.408   -0.806  -2280       -2356       -903
H17   1.714   -1.367  -0.989  259         -1085       90
H18   -1.173  -0.135  -1.589  -450        -714        2390
H19   -1.895  -1.073  1.374   -642        -497        -774